Geometry and vibrations of C=C(C)COC(C)=S, C6H10OS (calculated, gas phase, Å, at the energy minimum)

18
C=C(C)COC(C)=S
C 1.5874 1.5015 1.6400
C 0.6840 0.5732 1.3240
C -0.5504 0.3171 2.1326
C 0.9018 -0.3087 0.1371
O -0.2396 -0.1657 -0.7293
C -0.2754 -0.8951 -1.8426
C -1.5360 -0.6063 -2.5970
S 0.8764 -1.9474 -2.3184
H 1.4735 2.1174 2.5213
H 2.4631 1.6627 1.0269
H -0.5843 -0.7224 2.4635
H -0.5854 0.9615 3.0079
H -1.4432 0.4923 1.5331
H 1.8014 -0.0414 -0.4145
H 0.9765 -1.3599 0.4229
H -1.5563 -1.1637 -3.5255
H -2.3937 -0.8771 -1.9819
H -1.5996 0.4621 -2.7999

Vibrational wavenumbers, cm⁻¹: 45, 62, 87, 134, 174, 199, 228, 350, 400, 423, 526, 533, 549, 713, 766, 862, 932, 963, 981, 1004, 1039, 1061, 1074, 1086, 1256, 1261, 1301, 1337, 1392, 1408, 1420, 1458, 1485, 1486, 1488, 1498, 1506, 1713, 3036, 3046, 3051, 3102, 3112, 3121, 3134, 3147, 3182, 3237
Zero-point energy: 93.4 kcal/mol
Entropy at 298.15 K (vibrations below 60 cm^-1 counted as 60): 410.8 J/(mol K)
Rotational constants (GHz): 3.276, 0.874, 0.763